Enthalpies of homolysis, calculated (isolated molecules, 298.15 K, some bonds left out, from a machine-learned potential, ±2 kJ/mol):

O=C(O)c1ccc2c(Br)c[nH]c2c1:

bond,radicals formed,enthalpy of homolysis (kJ/mol)
C-Br,O=C(O)c1ccc2[c]c[nH]c2c1 + [Br] (bromine atom),367
N-H,O=C(O)c1ccc2c(c1)[N]C=C2Br + [H] (hydrogen atom),379
C-C,O=[C]O + Brc1c[nH]c2c[c]ccc12,453
O-H,[O]C(=O)c1ccc2c(Br)c[nH]c2c1 + [H] (hydrogen atom),457
C-O,O=[C]c1ccc2c(Br)c[nH]c2c1 + [OH] (hydroxyl radical),457
C-H,O=C(O)c1[c]cc2c(Br)c[nH]c2c1 + [H] (hydrogen atom),479
C-H,O=C(O)c1c[c]c2c(Br)c[nH]c2c1 + [H] (hydrogen atom),479
C-H,O=C(O)c1[c]c2[nH]cc(Br)c2cc1 + [H] (hydrogen atom),481
C-H,O=C(O)c1ccc2c(Br)[c][nH]c2c1 + [H] (hydrogen atom),505

CC(c1cccnc1)c1c[nH]c(C(CO)[N+](=O)[O-])c1:

bond,radicals formed,enthalpy of homolysis (kJ/mol)
C-C,CC(c1cccnc1)c1c[nH]c([CH][N+](=O)[O-])c1 + [CH2]O,286
C-C,[CH3] (methyl radical) + O=[N+]([O-])C(CO)c1cc([CH]c2cccnc2)c[nH]1,299
C-H,C[C](c1cccnc1)c1c[nH]c(C(CO)[N+](=O)[O-])c1 + [H] (hydrogen atom),345
C-H,CC(c1cccnc1)c1c[nH]c([C](CO)[N+](=O)[O-])c1 + [H] (hydrogen atom),351
C-C,C[CH]c1c[nH]c(C(CO)[N+](=O)[O-])c1 + [c]1cccnc1,384
N-H,CC(C1=C[N]C(C(CO)[N+](=O)[O-])=C1)c1cccnc1 + [H] (hydrogen atom),394
C-H,CC(c1cccnc1)c1c[nH]c(C([CH]O)[N+](=O)[O-])c1 + [H] (hydrogen atom),401
C-C,C[CH]c1cccnc1 + O=[N+]([O-])C(CO)c1c[c]c[nH]1,405
C-O,[CH2]C(c1cc(C(C)c2cccnc2)c[nH]1)[N+](=O)[O-] + [OH] (hydroxyl radical),407
C-H,[CH2]C(c1cccnc1)c1c[nH]c(C(CO)[N+](=O)[O-])c1 + [H] (hydrogen atom),430
C-H,CC(c1[c]nccc1)c1c[nH]c(C(CO)[N+](=O)[O-])c1 + [H] (hydrogen atom),447
C-H,CC(c1cc[c]nc1)c1c[nH]c(C(CO)[N+](=O)[O-])c1 + [H] (hydrogen atom),449
O-H,CC(c1cccnc1)c1c[nH]c(C(C[O])[N+](=O)[O-])c1 + [H] (hydrogen atom),454
C-C,CC(c1cccnc1)c1c[c][nH]c1 + O=[N+]([O-])[CH]CO,464
C-H,CC(c1[c]ccnc1)c1c[nH]c(C(CO)[N+](=O)[O-])c1 + [H] (hydrogen atom),469
C-H,CC(c1c[c]cnc1)c1c[nH]c(C(CO)[N+](=O)[O-])c1 + [H] (hydrogen atom),472
C-H,CC(c1[c][nH]c(C(CO)[N+](=O)[O-])c1)c1cccnc1 + [H] (hydrogen atom),500
C-H,CC(c1[c]c(C(CO)[N+](=O)[O-])[nH]c1)c1cccnc1 + [H] (hydrogen atom),502

CC(=O)Nc1cc(C(C)=O)no1:

bond,radicals formed,enthalpy of homolysis (kJ/mol)
C-N,C[C]=O (acetyl radical) + CC(=O)c1cc([NH])on1,331
C-C,CC(=O)Nc1cc([C]=O)no1 + [CH3] (methyl radical),371
C-C,[CH3] (methyl radical) + CC(=O)c1cc(N[C]=O)on1,378
N-H,CC(=O)[N]c1cc(C(C)=O)no1 + [H] (hydrogen atom),397
C-H,[CH2]C(=O)c1cc(NC(C)=O)on1 + [H] (hydrogen atom),401
C-H,[CH2]C(=O)Nc1cc(C(C)=O)no1 + [H] (hydrogen atom),410
C-C,CC(=O)Nc1c[c]no1 + C[C]=O (acetyl radical),422
C-N,CC([NH])=O + CC(=O)c1c[c]on1,493
C-H,CC(=O)Nc1[c]c(C(C)=O)no1 + [H] (hydrogen atom),519

N#CC=CC(F)F:

bond,radicals formed,enthalpy of homolysis (kJ/mol)
C-H,N#CC=C[C](F)F + [H] (hydrogen atom),357
C-F,N#CC=C[CH]F + [F] (fluorine atom),418
C-C,[CH]=CC#N + F[CH]F,439
C-H,N#C[C]=CC(F)F + [H] (hydrogen atom),449
C-H,N#CC=[C]C(F)F + [H] (hydrogen atom),479
C-C,[C]#N + [CH]=CC(F)F,544

O=Cc1cc(Br)ccn1:

bond,radicals formed,enthalpy of homolysis (kJ/mol)
C-Br,O=Cc1c[c]ccn1 + [Br] (bromine atom),338
C-C,[CH]=O (formyl radical) + Brc1c[c]ncc1,391
C-H,O=[C]c1cc(Br)ccn1 + [H] (hydrogen atom),392
C-H,O=Cc1cc(Br)c[c]n1 + [H] (hydrogen atom),453
C-H,O=Cc1cc(Br)[c]cn1 + [H] (hydrogen atom),481
C-H,O=Cc1[c]c(Br)ccn1 + [H] (hydrogen atom),487

COC1COC(=O)C1:

bond,radicals formed,enthalpy of homolysis (kJ/mol)
C-O,C[O] (methoxy radical) + O=C1C[CH]CO1,356
C-O,[CH3] (methyl radical) + [O]C1COC(=O)C1,356
C-H,CO[C]1COC(=O)C1 + [H] (hydrogen atom),401
C-H,[CH2]OC1COC(=O)C1 + [H] (hydrogen atom),404
C-H,COC1[CH]OC(=O)C1 + [H] (hydrogen atom),406
C-H,COC1[CH]C(=O)OC1 + [H] (hydrogen atom),408